# Geometry (calculated, gas phase, Å, at the energy minimum)

26
C11H14S
H 2.411 -0.800 1.892
C 2.730 0.026 -1.412
H -3.505 2.270 1.531
C 0.593 -0.427 0.940
H -2.080 2.647 0.554
H 5.576 -1.567 -2.216
H -3.517 1.957 -0.204
C -1.539 0.080 -0.233
C 1.926 -0.637 0.938
H 1.957 0.749 -1.621
H -4.149 -0.503 0.275
C -3.518 -0.448 1.164
C -2.895 1.937 0.692
H 0.111 -0.390 1.908
H 0.194 -0.585 -1.179
C -0.252 -0.305 -0.233
H -2.064 0.079 -1.185
C 2.798 -0.670 -0.228
H -4.140 -0.121 1.998
S 4.205 -1.670 -0.205
C 4.682 -1.169 -1.767
H -3.151 -1.451 1.378
C 3.805 -0.262 -2.292
H -1.743 0.546 1.833
C -2.362 0.526 0.936
H 3.927 0.189 -3.264
SMILES: CC(C)/C=C\C=C/c1cccs1

26
C11H14S
S 2.799 0.824 1.332
H -2.740 2.575 -2.141
C -2.005 -0.572 -0.982
C -1.214 -1.081 -0.022
H -0.884 -0.388 -3.475
H -3.858 1.247 -1.829
H -2.628 -0.155 -3.605
C -1.696 0.310 -3.279
C -1.774 0.666 -1.794
C 0.778 -1.102 1.407
H 2.494 -2.083 3.427
C 2.038 -0.609 1.921
H 4.698 -0.739 3.958
C -2.894 1.675 -1.547
H 4.907 1.380 2.422
H -2.945 1.957 -0.496
H 0.401 0.386 -0.023
H -0.829 1.124 -1.502
C 0.043 -0.528 0.436
C 3.979 -0.454 3.206
C 4.112 0.655 2.421
C 2.792 -1.177 2.920
H -2.924 -1.104 -1.212
H 0.420 -2.017 1.868
H -1.538 1.205 -3.881
H -1.532 -1.994 0.470
SMILES: CC(C)/C=C\C=C\c1cccs1

13
C5H7Br
C 1.261 -2.143 0.711
H 0.548 -0.365 -1.145
H -2.075 1.934 -1.192
H -1.022 1.121 1.011
Br 1.703 -3.346 2.086
H 1.692 -2.403 -0.243
C 0.146 -0.153 -0.160
C 0.485 -1.075 0.909
H 0.087 -0.876 1.897
C -0.993 1.887 -1.063
H -0.547 1.597 -2.012
C -0.627 0.925 0.019
H -0.658 2.896 -0.818
SMILES: C/C=C/C=C/Br

13
C5H7Br
C -0.777 -1.038 0.389
C -0.316 -1.889 -0.750
H -1.494 -1.498 1.059
C 0.934 2.255 0.156
H 1.641 2.792 -0.454
H 0.994 0.555 -0.982
H 0.403 -1.385 -1.390
C 0.545 1.003 -0.104
Br 0.313 3.273 1.614
C -0.399 0.221 0.668
H -1.164 -2.190 -1.366
H -0.826 0.705 1.536
H 0.146 -2.804 -0.378
SMILES: C/C=C\C=C/Br